**Bond dissociation enthalpy by substituent (calculated, gas phase, 298.15 K, ±0.5 kcal/mol)**

substituent: molecule; product; bond dissociation enthalpy (kcal/mol)
isopropyl: COC(=O)N1CCC(C(C)C)CC1; COC(=O)N1C[CH]C(C(C)C)CC1 + [H]; 100.2
methylsulfonyl: COC(=O)N1CCC(S(C)(=O)=O)CC1; COC(=O)N1C[CH]C(S(C)(=O)=O)CC1 + [H]; 100.4
carbamoyl: COC(=O)N1CCC(C(N)=O)CC1; COC(=O)N1C[CH]C(C(N)=O)CC1 + [H]; 100.6
cyclopropyl: COC(=O)N1CCC(C2CC2)CC1; COC(=O)N1C[CH]C(C2CC2)CC1 + [H]; 100.8
methoxycarbonyl: COC(=O)C1CCN(C(=O)OC)CC1; COC(=O)C1[CH]CN(C(=O)OC)CC1 + [H]; 101.1
cyano: COC(=O)N1CCC(C#N)CC1; COC(=O)N1C[CH]C(C#N)CC1 + [H]; 101.6
fluoro: COC(=O)N1CCC(F)CC1; COC(=O)N1C[CH]C(F)CC1 + [H]; 101.7
acetoxy: COC(=O)N1CCC(OC(C)=O)CC1; COC(=O)N1C[CH]C(OC(C)=O)CC1 + [H]; 101.8

isopropenyl: C=C(C)CC(N)(O)C1CC1; C=C(C)C[C](O)C1CC1 + [NH2]; 86.0
silyl: NC(O)(C[SiH3])C1CC1; [NH2] + O[C](C[SiH3])C1CC1; 86.2
H: CC(N)(O)C1CC1; C[C](O)C1CC1 + [NH2]; 87.3
methyl: CCC(N)(O)C1CC1; CC[C](O)C1CC1 + [NH2]; 87.4
4-fluorophenyl: NC(O)(Cc1ccc(F)cc1)C1CC1; [NH2] + O[C](Cc1ccc(F)cc1)C1CC1; 87.5
4-(trifluoromethyl)phenyl: NC(O)(Cc1ccc(C(F)(F)F)cc1)C1CC1; [NH2] + O[C](Cc1ccc(C(F)(F)F)cc1)C1CC1; 87.7
propynyl: CC#CCC(N)(O)C1CC1; CC#CC[C](O)C1CC1 + [NH2]; 88.9

phenoxy: CC(Oc1ccccc1)OS(C)(=O)=O; CC([O])Oc1ccccc1 + C[S](=O)=O; 80.4
acetyl: CC(=O)C(C)OS(C)(=O)=O; CC(=O)C(C)[O] + C[S](=O)=O; 80.5
methoxy: COC(C)OS(C)(=O)=O; COC(C)[O] + C[S](=O)=O; 80.5
H: CCOS(C)(=O)=O; CC[O] + C[S](=O)=O; 81.6
isopropenyl: C=C(C)C(C)OS(C)(=O)=O; C=C(C)C(C)[O] + C[S](=O)=O; 82.5
propargyl: C#CCC(C)OS(C)(=O)=O; C#CCC(C)[O] + C[S](=O)=O; 82.7
dimethylamino: CC(OS(C)(=O)=O)N(C)C; CC([O])N(C)C + C[S](=O)=O; 83.9
4-aminophenyl: CC(OS(C)(=O)=O)c1ccc(N)cc1; CC([O])c1ccc(N)cc1 + C[S](=O)=O; 84.6